Relaxed molecules, computed positions (Å). Atoms in no particular order

{"atoms": ["N", "H", "H", "C", "H", "H", "H", "C", "O", "O", "C", "H", "C", "H", "H", "H", "S", "C", "C", "H", "H", "C"],
 "positions": [[1.712, -1.072, -0.849], [1.31, 0.825, -1.772], [-0.878, 0.48, 3.39], [-0.319, -0.073, 2.652], [1.572, 1.251, 0.631], [-0.618, 1.764, -2.726], [0.596, -0.53, 2.998], [-0.327, 0.449, 1.24], [-0.322, -0.973, -3.155], [2.261, -1.568, 1.39], [0.937, 0.387, 0.434], [-2.159, -0.754, 1.592], [-1.082, -0.804, 1.585], [-0.924, 1.337, 1.078], [2.047, -1.787, -1.474], [-0.673, -1.744, 1.242], [-0.705, -0.435, -1.825], [1.761, -0.919, 0.512], [-1.326, 1.227, -2.098], [-1.467, 1.727, -1.141], [-2.278, 1.129, -2.61], [0.878, 0.085, -1.096]]}

Bonds of each atom but hydrogen, with their lengths:
N1: H15 1.007, C18 1.370, C22 1.447
C4: H3 1.078, H7 1.080, C8 1.505, C13 1.502
C8: C4 1.505, C11 1.500, C13 1.503, H14 1.082
O9: S17 1.485
O10: C18 1.201
C11: H5 1.090, C8 1.500, C18 1.546, C22 1.561
C13: C4 1.502, C8 1.503, H12 1.078, H16 1.081
S17: O9 1.485, C19 1.795, C22 1.819
C18: N1 1.370, O10 1.201, C11 1.546
C19: H6 1.088, S17 1.795, H20 1.089, H21 1.085
C22: N1 1.447, H2 1.091, C11 1.561, S17 1.819

Double bonds: O9=S17, O10=C18

SMILES: C[S@@](=O)[C@@H]1NC(=O)[C@@H]1C1CC1

Atoms in the order of the SMILES: C19, S17, O9, C22, N1, C18, O10, C11, C8, C4, C13


{"atoms": ["C", "C", "N", "H", "C", "C", "H", "H", "H", "H", "C", "H", "H", "O", "N", "O", "H", "H", "N", "C", "C", "H", "H", "H", "C", "H", "H", "H", "H", "H"],
 "positions": [[-0.556, 1.168, 0.055], [-0.899, -1.066, -0.95], [1.303, 1.616, 1.535], [-1.971, -1.179, -2.812], [-1.439, -0.427, -2.23], [0.52, 2.166, 0.434], [0.783, -2.038, -1.899], [0.028, -0.752, 1.729], [-0.619, -0.035, -2.831], [-2.675, -0.605, 0.231], [1.845, 0.285, 1.291], [0.071, 3.098, 0.763], [-1.725, -1.957, 0.862], [1.981, 3.698, 1.945], [2.214, 2.508, 2.084], [3.153, 2.035, 2.704], [2.306, -0.074, 2.204], [-1.262, 1.076, 0.895], [0.037, -0.112, -0.303], [0.714, -0.634, 0.875], [-0.12, -2.316, -1.357], [0.159, -2.93, -0.503], [1.15, -1.605, 0.655], [1.167, 2.365, -0.426], [-2.071, -1.468, -0.049], [-2.144, 0.378, -2.028], [-1.093, 1.58, -0.794], [-0.74, -2.933, -2.007], [-2.718, -2.169, -0.577], [2.603, 0.326, 0.502]]}

Bonds of each atom but hydrogen, with their lengths:
C1: C6 1.516, H18 1.101, N19 1.455, H27 1.086
C2: C5 1.529, N19 1.485, C21 1.528, C25 1.532
N3: C6 1.459, C11 1.458, N15 1.388
C5: C2 1.529, H4 1.090, H9 1.090, H26 1.089
C6: C1 1.516, N3 1.459, H12 1.086, H24 1.094
C11: N3 1.458, H17 1.084, C20 1.516, H30 1.095
O14: N15 1.221
N15: N3 1.388, O14 1.221, O16 1.221
O16: N15 1.221
N19: C1 1.455, C2 1.485, C20 1.456
C20: H8 1.102, C11 1.516, N19 1.456, H23 1.087
C21: C2 1.528, H7 1.089, H22 1.088, H28 1.090
C25: C2 1.532, H10 1.090, H13 1.090, H29 1.090

Double bond: O14=N15

SMILES: CC(C)(C)N1CCN([N+](=O)[O-])CC1

Atoms in the order of the SMILES: C5, C2, C21, C25, N19, C1, C6, N3, N15, O14, O16, C11, C20